Heats of reaction (computed, gas phase, 298.15 K, from a machine-learned potential, ±3 kJ/mol)

reaction: heat of reaction (kJ/mol)
CC(=O)C1CCCCS1 + OO → CC(=O)C1CCCCS1=O + O: -216.9
CC(=O)C1CCCCS1 + [H][H] → CC(O)C1CCCCS1: -60.0